Computed enthalpies of isomers (gas phase, 298.15 K)

C11H14O5 (±0.011 eV):

isomer	ΔH relative to the lowest isomer listed (eV)
O=C(O)CC[C@H](O)[C@@H](O)Oc1ccccc1	0.000
O=C(O)CC[C@H](O)[C@H](O)Oc1ccccc1	0.050

C7H12OS (±0.008 eV):

isomer	ΔH relative to the lowest isomer listed (eV)
C=C(C)/C=C/OCSC	0.000
C=C(C)/C=C\OCSC	0.056

C7H10FN (±0.008 eV):

isomer	ΔH relative to the lowest isomer listed (eV)
N/C=C/C=C/C=C/CF	0.000
N/C=C/C=C\C=C\CF	0.047
N/C=C/C=C/C=C\CF	0.064
N/C=C/C=C\C=C/CF	0.121

C7H11Cl (±0.016 eV):

isomer	ΔH relative to the lowest isomer listed (eV)
CC[C@H]1C[C@@H]1/C=C\Cl	0.000
CC/C=C/[C@H]1C[C@@H]1Cl	0.113
ClC[C@H]1C[C@@H]1C1CC1	0.361

C16H9N5OS (±0.04 eV):

isomer	ΔH relative to the lowest isomer listed (eV)
N#Cc1cnc(/C=N/c2ccccc2C(=O)c2ccnnc2)s1	0.000
C(#Cc1nnc(Cc2ccc3cccnc3c2)s1)c1cnon1	2.401

C13H16O2 (±0.011 eV):

isomer	ΔH relative to the lowest isomer listed (eV)
O=C[C@@H]1CC[C@@H](Oc2ccccc2)CC1	0.000
O=C[C@@H]1CC[C@H](Oc2ccccc2)CC1	0.001